Conformers, calculated (gas phase, atoms numbered as in the SMILES, hydrogens last, from a machine-learned potential, ±0.1 kcal/mol)

CC(C)[C@@]12C[C@@H](C(=O)Nc3cnns3)CC[C@@H]1CN(CCO)CS2:

conformer: shape, ΔE (kcal/mol)
- 1: C1-C2-C4-C5 -80°; C5-C6-C7-O8 63°; C6-C7-N9-C10 -180°; C7-N9-C10-C11 -180°; C18-N19-C20-C21 76°; C2 on C4 equatorial; S24 on C4 axial; C7 on C6 equatorial; C18 on C17 equatorial; C2 on C4 axial; C5 on C4 equatorial; C16 on C17 axial; C20 on N19 equatorial, 0.00
- 2: C1-C2-C4-C5 49°; C5-C6-C7-O8 -177°; C6-C7-N9-C10 179°; C7-N9-C10-C11 1°; C18-N19-C20-C21 -158°; C2 on C4 equatorial; S24 on C4 axial; C7 on C6 equatorial; C18 on C17 equatorial; C2 on C4 axial; C5 on C4 equatorial; C16 on C17 axial; C20 on N19 equatorial, 0.75
- 3: C1-C2-C4-C5 57°; C5-C6-C7-O8 39°; C6-C7-N9-C10 -175°; C7-N9-C10-C11 179°; C18-N19-C20-C21 -80°; hydrogen bond O22-H···N19 2.23 Å, 1.10
- 4: C1-C2-C4-C5 56°; C5-C6-C7-O8 41°; C6-C7-N9-C10 -175°; C7-N9-C10-C11 180°; C18-N19-C20-C21 -161°; hydrogen bond O22-H···N19 2.23 Å, 1.39
- 5: C1-C2-C4-C5 48°; C5-C6-C7-O8 22°; C6-C7-N9-C10 6°; C7-N9-C10-C11 -7°; C18-N19-C20-C21 -156°; C2 on C4 equatorial; S24 on C4 axial; C7 on C6 equatorial; C18 on C17 equatorial; C2 on C4 axial; C5 on C4 equatorial; C16 on C17 axial; C20 on N19 equatorial, 2.22

CC(C)[C@@]12C[C@@H](C(=O)Nc3cnns3)CC[C@H]1CN(CCO)CS2:

- 1: C1-C2-C4-C5 50°; C5-C6-C7-O8 75°; C6-C7-N9-C10 177°; C7-N9-C10-C11 -180°; C18-N19-C20-C21 88°, 0.00
- 2: C1-C2-C4-C5 -74°; C5-C6-C7-O8 82°; C6-C7-N9-C10 176°; C7-N9-C10-C11 -178°; C18-N19-C20-C21 -154°, 0.57
- 3: C1-C2-C4-C5 53°; C5-C6-C7-O8 87°; C6-C7-N9-C10 174°; C7-N9-C10-C11 3°; C18-N19-C20-C21 157°; hydrogen bond O22-H···N19 2.28 Å, 0.81
- 4: C1-C2-C4-C5 -71°; C5-C6-C7-O8 90°; C6-C7-N9-C10 176°; C7-N9-C10-C11 -178°; C18-N19-C20-C21 66°, 1.37
- 5: C1-C2-C4-C5 52°; C5-C6-C7-O8 -171°; C6-C7-N9-C10 178°; C7-N9-C10-C11 -179°; C18-N19-C20-C21 54°, 2.28

CC(C)[C@@]12C[C@H](C(=O)Nc3cnns3)CC[C@@H]1CN(CCO)CS2:

- 1: C1-C2-C4-C5 -61°; C5-C6-C7-O8 152°; C6-C7-N9-C10 -177°; C7-N9-C10-C11 180°; C18-N19-C20-C21 -159°; hydrogen bond O22-H···N19 2.22 Å, 0.00
- 2: C1-C2-C4-C5 47°; C5-C6-C7-O8 -81°; C6-C7-N9-C10 -178°; C7-N9-C10-C11 -180°; C18-N19-C20-C21 162°; hydrogen bond O22-H···N19 2.21 Å, 2.25
- 3: C1-C2-C4-C5 69°; C5-C6-C7-O8 28°; C6-C7-N9-C10 -178°; C7-N9-C10-C11 -1°; C18-N19-C20-C21 -158°; hydrogen bond O22-H···N19 2.21 Å, 3.29
- 4: C1-C2-C4-C5 -175°; C5-C6-C7-O8 161°; C6-C7-N9-C10 -177°; C7-N9-C10-C11 -180°; C18-N19-C20-C21 70°, 5.75
- 5: C1-C2-C4-C5 176°; C5-C6-C7-O8 159°; C6-C7-N9-C10 -177°; C7-N9-C10-C11 -179°; C18-N19-C20-C21 -71°, 6.22

C#CC/C=C/CC(N)=O:

- 1: C2-C3-C4-C5 -4°; C4-C5-C6-C7 -114°; C5-C6-C7-N8 26°; C6-C7-N8-H17 179°, 0.00
- 2: C2-C3-C4-C5 118°; C4-C5-C6-C7 109°; C5-C6-C7-N8 -29°; C6-C7-N8-H17 -1°, 0.22
- 3: C2-C3-C4-C5 125°; C4-C5-C6-C7 126°; C5-C6-C7-N8 -118°; C6-C7-N8-H17 173°, 1.41
- 4: C2-C3-C4-C5 -124°; C4-C5-C6-C7 123°; C5-C6-C7-N8 -106°; C6-C7-N8-H17 10°, 1.52

C#CC/C=C\CC(N)=O:

- 1: C2-C3-C4-C5 -83°; C4-C5-C6-C7 115°; C5-C6-C7-N8 -80°; C6-C7-N8-H17 12°, 0.00
- 2: C2-C3-C4-C5 86°; C4-C5-C6-C7 -114°; C5-C6-C7-N8 74°; C6-C7-N8-H17 -172°, 0.00
- 3: C2-C3-C4-C5 -93°; C4-C5-C6-C7 110°; C5-C6-C7-N8 -63°; C6-C7-N8-H17 176°, 0.05
- 4: C2-C3-C4-C5 103°; C4-C5-C6-C7 -99°; C5-C6-C7-N8 37°; C6-C7-N8-H17 2°, 0.11

NNc1cccc2ccccc12:

- 1: H13-N1-N2-C3 36°; N1-N2-C3-C4 17°, 0.00
- 2: H13-N1-N2-C3 152°; N1-N2-C3-C4 -12°, 1.35
- 3: H13-N1-N2-C3 -88°; N1-N2-C3-C4 -105°, 2.23
- 4: H13-N1-N2-C3 81°; N1-N2-C3-C4 -119°, 3.28
- 5: H13-N1-N2-C3 -179°; N1-N2-C3-C4 -12°, 4.53